Calculated geometry of NC(=O)OB(O)[C@@]1(F)[C@@H]2C[C@](Br)(C(=O)O)CC[C@H]2[C@@H]1Cl, C10H13BBrClFNO5 (isolated molecules, Å, at the energy minimum):

33
NC(=O)OB(O)[C@@]1(F)[C@@H]2C[C@](Br)(C(=O)O)CC[C@H]2[C@@H]1Cl C10H13BBrClFNO5
H -2.17 0.57 -4.70
H -0.16 -0.89 2.47
H 5.27 1.71 0.80
F 0.98 1.73 0.76
O 3.34 0.36 0.92
N 5.53 0.74 0.87
C -1.34 0.33 1.08
C -2.67 0.24 -2.94
B 2.18 -0.40 1.04
H -0.28 -1.26 0.10
C -0.33 -0.17 0.05
H -2.60 -1.42 1.03
H -3.33 1.11 -0.53
C -2.69 -0.33 0.92
H -1.45 1.41 0.95
H -0.02 -0.12 -2.12
C 4.57 -0.20 1.00
H 3.07 -2.07 1.26
C 0.80 0.36 0.96
O 2.16 -1.73 1.22
C -3.14 0.04 -0.50
O -1.73 0.26 -3.90
C -0.23 0.13 2.11
H 6.48 0.46 0.96
H -3.43 0.02 1.64
H -0.71 1.35 -1.42
O 4.79 -1.38 1.15
Br -2.04 -2.22 -1.86
Cl -0.15 1.21 3.51
C -2.12 -0.26 -1.61
C -0.69 0.26 -1.35
H -4.08 -0.45 -0.76
O -3.80 0.60 -3.12

Rotational constants (GHz): 0.375, 0.139, 0.122